## Reaction energies (computed, gas phase, 298.15 K, from a machine-learned potential, ±3 kJ/mol)

reaction	ΔH (kJ/mol)	Gibbs energy of reaction (kJ/mol)	log10 K
O=C(O)CNC(=O)NCCO → C=CNC(=O)NCC(=O)O + O (water)	26	-23	4.0
O=C(O)CNC(=O)NCCO + O (water) → NCC(=O)O (glycine) + O=C(O)NCCO	12	5	-0.8
O=C(O)CNC(=O)NCCO + O (water) → NCCO (ethanolamine) + O=C(O)CNC(=O)O	14	7	-1.2
O=C(O)CNC(=O)NCCO → O=CCNC(=O)NCC(=O)O + [H][H] (hydrogen)	74	36	-6.4
CS(=O)(=O)N1CCC(C=O)CC1=O + [H][H] (hydrogen) → CS(=O)(=O)N1CCC(CO)CC1=O	-77	-41	7.2
CS(=O)(=O)N1CCC(C=O)CC1=O + OO (hydrogen peroxide) → CS(=O)(=O)N1CCC(C(=O)O)CC1=O + O (water)	-372	-365	64.0
CS(=O)(=O)N1CCC(C=O)CC1=O + CO (methanol) → COC(O)C1CCN(S(C)(=O)=O)C(=O)C1	-53	0	-0.1
CS(=O)(=O)N1CCC(C=O)CC1=O + C (methane) → C=O (formaldehyde) + CC1CCN(S(C)(=O)=O)C(=O)C1	36	31	-5.3
O=C(O)CNC(=O)OCF + O (water) → NCC(=O)O (glycine) + O=C(O)OCF	36	30	-5.2
O=C(O)CNC(=O)OCF + O (water) → O=C(O)CNC(=O)O + OCF	0	-5	0.9
O=C(O)CNC(=O)OCF + CO (methanol) → COC(=O)CNC(=O)OCF + O (water)	-22	-17	3.0
O=C(O)CNC(=O)OCF + ClCl (chlorine) → O=C(O)CNC(=O)OC(F)Cl + Cl (hydrogen chloride)	-120	-117	20.5
CC(=O)OCC(=O)OC[N+](=O)[O-] + O (water) → CC(=O)O (acetic acid) + O=C(CO)OC[N+](=O)[O-]	9	1	-0.2
CC(=O)OCC(=O)OC[N+](=O)[O-] + ClCl (chlorine) → CC(=O)OCC(=O)OC(Cl)[N+](=O)[O-] + Cl (hydrogen chloride)	-95	-92	16.0
CC(=O)OCC(=O)OC[N+](=O)[O-] + C (methane) → CC(=O)OC[N+](=O)[O-] + COC(C)=O (methyl acetate)	5	-8	1.4
CC(=O)OCC(=O)OC[N+](=O)[O-] + O (water) → CC(=O)OCC(=O)O + O=[N+]([O-])CO	0	-8	1.4